## Conformers (computed, gas phase, atoms numbered as in the SMILES, hydrogens last, ±0.1 kcal/mol)

### O[C@H](c1cnccn1)n1cnc(/N=C\c2ccccn2)c1

| conformer | shape | ΔE (kcal/mol) |
| --- | --- | --- |
| 1 | H22-O1-C2-C3 7°; O1-C2-C3-C4 177°; O1-C2-N9-C10 -122°; N11-C12-N13-C14 -46°; N13-C14-C15-C16 -32°; hydrogen bond O1-H···N8 1.99 Å | 0.00 |
| 2 | H22-O1-C2-C3 1°; O1-C2-C3-C4 -179°; O1-C2-N9-C10 69°; N11-C12-N13-C14 -41°; N13-C14-C15-C16 -32°; hydrogen bond O1-H···N8 1.97 Å | 0.41 |
| 3 | H22-O1-C2-C3 -8°; O1-C2-C3-C4 -170°; O1-C2-N9-C10 54°; N11-C12-N13-C14 36°; N13-C14-C15-C16 32°; hydrogen bond O1-H···N8 1.97 Å | 0.81 |
| 4 | H22-O1-C2-C3 177°; O1-C2-C3-C4 -12°; O1-C2-N9-C10 -121°; N11-C12-N13-C14 -46°; N13-C14-C15-C16 -30° | 1.18 |

### O[C@H](c1cncnc1)[C@]12SCNC[C@H]1N[C@@H]1CCSCC[C@H]12

| conformer | shape | ΔE (kcal/mol) |
| --- | --- | --- |
| 1 | H23-O1-C2-C3 170°; O1-C2-C3-C4 -35°; O1-C2-C9-S10 -50°; C2 on C9 axial; C22 on C9 equatorial; N15 on C14 axial | 0.00 |
| 2 | H23-O1-C2-C3 173°; O1-C2-C3-C4 145°; O1-C2-C9-S10 -51°; C2 on C9 axial; C22 on C9 equatorial; N15 on C14 axial | 3.53 |
| 3 | H23-O1-C2-C3 -52°; O1-C2-C3-C4 138°; O1-C2-C9-S10 60°; C2 on C9 axial; C22 on C9 equatorial; N15 on C14 axial | 3.57 |
| 4 | H23-O1-C2-C3 -57°; O1-C2-C3-C4 -31°; O1-C2-C9-S10 -172°; C2 on C9 axial; C22 on C9 equatorial; N15 on C14 axial | 3.84 |
| 5 | H23-O1-C2-C3 133°; O1-C2-C3-C4 -42°; O1-C2-C9-S10 57°; hydrogen bond O1-H···N12 1.80 Å | 4.31 |

### O[C@H](c1cncnc1)[C@]12SCNC[C@@H]1N[C@H]1CCSCC[C@H]12

| conformer | shape | ΔE (kcal/mol) |
| --- | --- | --- |
| 1 | H23-O1-C2-C3 176°; O1-C2-C3-C4 141°; O1-C2-C9-S10 -59°; C2 on C9 axial; C22 on C9 equatorial; N15 on C14 equatorial | 0.00 |
| 2 | H23-O1-C2-C3 -49°; O1-C2-C3-C4 135°; O1-C2-C9-S10 62°; C2 on C9 axial; C22 on C9 equatorial; N15 on C14 equatorial | 2.29 |
| 3 | H23-O1-C2-C3 125°; O1-C2-C3-C4 -40°; O1-C2-C9-S10 56°; hydrogen bond O1-H···N12 1.82 Å | 3.63 |